Enthalpies of isomers of C10H8F4OS, computed (isolated molecules, 298.15 K, ±3 kJ/mol)

isomer                       relative enthalpy (kJ/mol)
O=C(CF)SCc1ccc(C(F)(F)F)cc1  0
Fc1ccc(COC(=S)CC(F)(F)F)cc1  38
Fc1ccc(CC(=S)OCC(F)(F)F)cc1  40
FCC(=S)OCc1ccc(C(F)(F)F)cc1  60